**Bond lengths and angles (calculated, isolated molecules, atoms numbered as in the SMILES, hydrogens last)**

C1CO[C@H]2O[C@@H]3CNC[C@H]3[C@H]2SC1

| bond | length (Å) |
| --- | --- |
| C1-C2 | 1.517 |
| C2-O3 | 1.427 |
| O3-C4 | 1.385 |
| C4-O5 | 1.436 |
| O5-C6 | 1.414 |
| C6-C7 | 1.511 |
| C7-N8 | 1.489 |
| N8-C9 | 1.494 |
| C9-C10 | 1.513 |
| C10-C11 | 1.517 |
| C11-S12 | 1.812 |
| S12-C13 | 1.808 |
| C13-C1 | 1.524 |
| C11-C4 | 1.568 |
| C10-C6 | 1.510 |

| angle | value (degrees) |
| --- | --- |
| C2-C1-C13 | 112.2 |
| C1-C2-O3 | 110.6 |
| C2-O3-C4 | 116.4 |
| O3-C4-O5 | 111.3 |
| O3-C4-C11 | 118.5 |
| O5-C4-C11 | 107.3 |
| C4-O5-C6 | 107.5 |
| O5-C6-C7 | 122.4 |
| O5-C6-C10 | 104.8 |
| C7-C6-C10 | 100.8 |
| C6-C7-N8 | 101.7 |
| C7-N8-C9 | 110.1 |
| N8-C9-C10 | 100.7 |
| C9-C10-C11 | 131.2 |

CO[C@]1(/N=N/c2ccc[nH]2)CCc2cc(S)ncc2C1

| bond | length (Å) |
| --- | --- |
| C1-O2 | 1.416 |
| O2-C3 | 1.406 |
| C3-N4 | 1.476 |
| N4=N5 | 1.254 |
| N5-C6 | 1.384 |
| C6:C7 | 1.381 |
| C7:C8 | 1.413 |
| C8:C9 | 1.380 |
| C9:N10 | 1.362 |
| C3-C11 | 1.522 |
| C11-C12 | 1.523 |
| C12-C13 | 1.506 |
| C13:C14 | 1.389 |
| C14:C15 | 1.392 |
| C15-S16 | 1.764 |
| C15:N17 | 1.332 |
| N17:C18 | 1.335 |
| C18:C19 | 1.391 |
| C19-C20 | 1.504 |
| C20-C3 | 1.525 |
| N10:C6 | 1.368 |
| C19:C13 | 1.398 |

| angle | value (degrees) |
| --- | --- |
| C1-O2-C3 | 115.4 |
| O2-C3-N4 | 107.1 |
| O2-C3-C11 | 105.7 |
| O2-C3-C20 | 113.4 |
| N4-C3-C11 | 109.9 |
| N4-C3-C20 | 111.2 |
| C11-C3-C20 | 109.3 |
| C3-N4-N5 | 112.7 |
| N4-N5-C6 | 114.0 |
| N5-C6-C7 | 127.5 |
| N5-C6-N10 | 124.2 |
| C7-C6-N10 | 108.4 |
| C6-C7-C8 | 106.9 |
| C7-C8-C9 | 107.3 |

N[C@H](O)/C=C/C(=O)C=O

| bond | length (Å) |
| --- | --- |
| N1-C2 | 1.453 |
| C2-O3 | 1.404 |
| C2-C4 | 1.498 |
| C4=C5 | 1.336 |
| C5-C6 | 1.473 |
| C6=O7 | 1.216 |
| C6-C8 | 1.524 |
| C8=O9 | 1.205 |

| angle | value (degrees) |
| --- | --- |
| N1-C2-O3 | 109.3 |
| N1-C2-C4 | 113.2 |
| O3-C2-C4 | 108.6 |
| C2-C4-C5 | 124.9 |
| C4-C5-C6 | 120.0 |
| C5-C6-O7 | 125.3 |
| C5-C6-C8 | 117.4 |
| O7-C6-C8 | 117.3 |
| C6-C8-O9 | 123.2 |

N[C@H](O)/C=C\C(=O)C=O

| bond | length (Å) |
| --- | --- |
| N1-C2 | 1.431 |
| C2-O3 | 1.423 |
| C2-C4 | 1.509 |
| C4=C5 | 1.342 |
| C5-C6 | 1.463 |
| C6=O7 | 1.222 |
| C6-C8 | 1.525 |
| C8=O9 | 1.204 |

| angle | value (degrees) |
| --- | --- |
| N1-C2-O3 | 110.8 |
| N1-C2-C4 | 108.7 |
| O3-C2-C4 | 110.5 |
| C2-C4-C5 | 126.1 |
| C4-C5-C6 | 123.7 |
| C5-C6-O7 | 126.0 |
| C5-C6-C8 | 117.3 |
| O7-C6-C8 | 116.7 |
| C6-C8-O9 | 123.2 |

C[Si](C)(C)[C@H](CN)CCF

| bond | length (Å) |
| --- | --- |
| C1-Si2 | 1.868 |
| Si2-C3 | 1.875 |
| Si2-C4 | 1.867 |
| Si2-C5 | 1.900 |
| C5-C6 | 1.527 |
| C6-N7 | 1.465 |
| C5-C8 | 1.537 |
| C8-C9 | 1.506 |
| C9-F10 | 1.399 |

| angle | value (degrees) |
| --- | --- |
| C1-Si2-C3 | 107.9 |
| C1-Si2-C4 | 110.7 |
| C1-Si2-C5 | 112.3 |
| C3-Si2-C4 | 108.8 |
| C3-Si2-C5 | 106.5 |
| C4-Si2-C5 | 110.4 |
| Si2-C5-C6 | 110.7 |
| Si2-C5-C8 | 116.9 |
| C6-C5-C8 | 112.6 |
| C5-C6-N7 | 111.4 |
| C5-C8-C9 | 115.3 |
| C8-C9-F10 | 110.5 |